**Heats of reaction (calculated, gas phase, 298.15 K, ±3 kJ/mol)**

reaction: type | reaction enthalpy (kJ/mol) | ΔG (kJ/mol)
C1CCC2COCC2C1 + chlorine, ClCl ⇌ ClC1OCC2CCCCC21 + hydrogen chloride, Cl: chlorination of a saturated carbon | -150.0 | -147.0
C1CCC2COCC2C1 + chlorine, ClCl ⇌ ClC1CCCC2COCC12 + hydrogen chloride, Cl: chlorination of a saturated carbon | -135.4 | -133.2
C1CCC2CSC2CC1 + hydrogen peroxide, OO ⇌ O=S1CC2CCCCCC21 + water, O: oxidation of the sulfur atom with hydrogen peroxide | -222.5 | -217.0
C1CCC2CSC2CC1 + chlorine, ClCl ⇌ ClC1CCCC2CSC2C1 + hydrogen chloride, Cl: chlorination of a saturated carbon | -131.1 | -127.7
C1CCC2CSC2CC1 + chlorine, ClCl ⇌ ClC12CCCCCC1SC2 + hydrogen chloride, Cl: chlorination of a saturated carbon | -138.8 | -134.8
C1CCC2CSCC2NC1 + hydrogen peroxide, OO ⇌ O=S1CC2CCCCNC2C1 + water, O: oxidation of the sulfur atom with hydrogen peroxide | -218.9 | -211.8
C1CCC2CSCC2NC1 + chlorine, ClCl ⇌ ClC1CCC2CSCC2NC1 + hydrogen chloride, Cl: chlorination of a saturated carbon | -136.4 | -132.6
C1CCC2CSCC2NC1 + chlorine, ClCl ⇌ ClC1CCCC2CSCC2N1 + hydrogen chloride, Cl: chlorination of a saturated carbon | -157.3 | -155.0
C1CCC2CSSCCC2C1 + hydrogen, [H][H] ⇌ SCCC1CCCCC1CS: cleavage of the disulfide with hydrogen | -37.0 | -13.9
C1CCC2CSSCCC2C1 + chlorine, ClCl ⇌ ClC12CCCCC1CCSSC2 + hydrogen chloride, Cl: chlorination of a saturated carbon | -137.3 | -132.0
C1CCC2CSSCCC2C1 + chlorine, ClCl ⇌ ClC1SSCCC2CCCCC21 + hydrogen chloride, Cl: chlorination of a saturated carbon | -116.9 | -114.5
C1CCC2NC2CC1 + chlorine, ClCl ⇌ ClC1CCC2NC2CC1 + hydrogen chloride, Cl: chlorination of a saturated carbon | -137.3 | -134.2
C1CCC2NC2CC1 + chlorine, ClCl ⇌ ClC1CCCC2NC2C1 + hydrogen chloride, Cl: chlorination of a saturated carbon | -134.3 | -132.2
C1CCC2NC2SC1 + hydrogen peroxide, OO ⇌ O=S1CCCCC2NC21 + water, O: oxidation of the sulfur atom with hydrogen peroxide | -218.3 | -211.4
C1CCC2NC2SC1 + chlorine, ClCl ⇌ ClC1CCSC2NC2C1 + hydrogen chloride, Cl: chlorination of a saturated carbon | -132.7 | -129.8
C1CCC2NC2SC1 + chlorine, ClCl ⇌ ClC1CCCC2NC2S1 + hydrogen chloride, Cl: chlorination of a saturated carbon | -115.6 | -113.9